## Computed vibrations (isolated molecules, harmonic)

### Cl[C@]12CCC[C@H]1C[C@H](/N=C/C1CCSCC1)CNC2, C15H25ClN2S

Harmonic vibrations (cm^-1): 12, 36, 38, 63, 83, 119, 154, 172, 200, 214, 236, 252, 258, 282, 292, 317, 353, 366, 376, 383, 412, 419, 436, 478, 514, 540, 565, 603, 640, 672, 692, 708, 723, 750, 785, 799, 811, 859, 873, 882, 909, 935, 939, 943, 953, 960, 971, 976, 991, 1006, 1025, 1032, 1050, 1057, 1068, 1089, 1117, 1126, 1134, 1148, 1163, 1170, 1188, 1197, 1204, 1217, 1224, 1252, 1262, 1272, 1275, 1292, 1305, 1314, 1326, 1333, 1343, 1344, 1349, 1352, 1363, 1376, 1379, 1387, 1390, 1395, 1402, 1409, 1419, 1466, 1472, 1475, 1475, 1478, 1482, 1485, 1494, 1498, 1511, 1513, 1723, 2944, 2959, 3006, 3012, 3016, 3021, 3024, 3025, 3029, 3030, 3037, 3052, 3061, 3070, 3073, 3077, 3082, 3084, 3094, 3105, 3113, 3115, 3120, 3136, 3532
Zero-point energy: 243.9 kcal/mol
Entropy at 298.15 K (vibrations below 60 cm^-1 counted as 60): 568.6 J/(mol K)
Rotational constants (GHz): 0.470, 0.229, 0.200

### Cl[C@]12CCC[C@@H]1CC2, C7H11Cl

Harmonic vibrations (cm^-1): 146, 223, 246, 310, 343, 424, 504, 551, 643, 659, 759, 800, 829, 866, 902, 913, 939, 993, 1013, 1040, 1054, 1120, 1153, 1187, 1189, 1208, 1227, 1241, 1257, 1264, 1277, 1307, 1315, 1333, 1414, 1479, 1486, 1498, 1499, 1514, 2996, 3058, 3072, 3072, 3082, 3092, 3114, 3130, 3138, 3148, 3159
Zero-point energy: 104.6 kcal/mol
Entropy at 298.15 K (vibrations below 60 cm^-1 counted as 60): 346.1 J/(mol K)
Rotational constants (GHz): 2.258, 1.866, 1.472

### Cl[C@]12CCCC[C@@H]1CC2, C8H13Cl

Harmonic vibrations (cm^-1): 160, 214, 231, 293, 330, 347, 408, 452, 483, 505, 579, 641, 768, 795, 826, 836, 896, 913, 937, 949, 992, 1017, 1072, 1076, 1102, 1128, 1160, 1171, 1184, 1212, 1239, 1263, 1268, 1277, 1288, 1323, 1348, 1369, 1374, 1385, 1421, 1480, 1486, 1492, 1494, 1503, 1506, 2992, 3017, 3030, 3048, 3049, 3065, 3076, 3084, 3090, 3097, 3101, 3139, 3150
Zero-point energy: 123.1 kcal/mol
Entropy at 298.15 K (vibrations below 60 cm^-1 counted as 60): 361.8 J/(mol K)
Rotational constants (GHz): 1.890, 1.378, 1.152

### Cl[C@]12CCCC[C@H]1CCC2, C9H15Cl

Harmonic vibrations (cm^-1): 76, 144, 192, 219, 285, 321, 332, 387, 395, 434, 500, 591, 660, 720, 763, 798, 821, 866, 880, 908, 921, 933, 964, 1004, 1029, 1049, 1070, 1087, 1104, 1135, 1157, 1178, 1208, 1244, 1252, 1260, 1287, 1293, 1312, 1318, 1337, 1351, 1371, 1374, 1378, 1387, 1390, 1483, 1488, 1492, 1495, 1500, 1511, 1518, 3019, 3024, 3034, 3040, 3056, 3059, 3062, 3075, 3077, 3080, 3083, 3092, 3103, 3115, 3128
Zero-point energy: 141.8 kcal/mol
Entropy at 298.15 K (vibrations below 60 cm^-1 counted as 60): 389.0 J/(mol K)
Rotational constants (GHz): 1.595, 1.094, 0.849

### Cl[C@]12CCCC[C@@H]1CCNC2, C9H16ClN

Harmonic vibrations (cm^-1): 136, 149, 198, 208, 285, 300, 308, 363, 398, 414, 424, 499, 508, 549, 565, 624, 767, 806, 828, 861, 865, 907, 909, 943, 965, 1007, 1017, 1041, 1058, 1102, 1108, 1142, 1157, 1167, 1178, 1191, 1194, 1244, 1275, 1288, 1304, 1324, 1351, 1356, 1373, 1376, 1385, 1386, 1392, 1402, 1403, 1473, 1482, 1484, 1492, 1494, 1497, 1506, 1507, 2969, 3012, 3017, 3019, 3021, 3031, 3035, 3045, 3075, 3079, 3080, 3082, 3092, 3094, 3095, 3514
Zero-point energy: 153.2 kcal/mol
Entropy at 298.15 K (vibrations below 60 cm^-1 counted as 60): 397.0 J/(mol K)
Rotational constants (GHz): 1.480, 0.855, 0.734

### Cl[C@]12CCCC[C@@H]1NCC2, C8H14ClN

Harmonic vibrations (cm^-1): 105, 152, 208, 214, 281, 320, 343, 394, 438, 482, 519, 566, 620, 704, 779, 808, 833, 856, 889, 902, 937, 955, 961, 1013, 1059, 1079, 1108, 1109, 1126, 1147, 1176, 1190, 1227, 1234, 1285, 1286, 1296, 1314, 1342, 1350, 1370, 1375, 1380, 1389, 1410, 1476, 1481, 1490, 1494, 1495, 1507, 1519, 2972, 3022, 3024, 3047, 3049, 3051, 3066, 3084, 3090, 3096, 3100, 3111, 3131, 3513
Zero-point energy: 134.9 kcal/mol
Entropy at 298.15 K (vibrations below 60 cm^-1 counted as 60): 383.2 J/(mol K)
Rotational constants (GHz): 1.674, 1.093, 0.935